## Calculated geometry (gas phase, Å, at the energy minimum)

### COC(=O)C=C=C[N+](=O)[O-], C5H5NO4

15
COC(=O)C=C=C[N+](=O)[O-] C5H5NO4
C -0.895 0.336 2.580
O -0.286 0.146 1.295
C 0.488 1.158 0.900
O 0.697 2.156 1.538
C 1.084 0.922 -0.443
C 0.854 -0.155 -1.143
C 0.631 -1.241 -1.830
N -0.503 -1.305 -2.750
O -1.200 -0.315 -2.886
O -0.659 -2.377 -3.319
H -1.488 -0.553 2.752
H -1.522 1.223 2.568
H -0.130 0.446 3.344
H 1.722 1.709 -0.819
H 1.207 -2.150 -1.787

Rotational constants (GHz): 3.075, 0.610, 0.566

### COC=C=CC(=O)O, C5H6O3

14
COC=C=CC(=O)O C5H6O3
C 0.559 2.176 -0.306
O -0.730 2.177 0.290
C -1.338 0.967 0.295
C -0.863 -0.145 -0.215
C -0.418 -1.286 -0.684
C 0.397 -2.235 0.108
O 0.773 -3.299 -0.314
O 0.688 -1.794 1.346
H 0.934 3.189 -0.224
H 0.494 1.883 -1.356
H 1.219 1.484 0.218
H -2.303 0.991 0.780
H -0.621 -1.614 -1.695
H 1.209 -2.495 1.758

Rotational constants (GHz): 5.049, 0.975, 0.950

### COC=C=CC(N)=O, C5H7NO2

15
COC=C=CC(N)=O C5H7NO2
C 1.827 -1.471 0.347
O 1.403 -1.012 1.623
C 0.160 -0.473 1.635
C -0.642 -0.339 0.602
C -1.449 -0.143 -0.413
C -1.444 1.093 -1.255
N -0.534 2.042 -0.914
O -2.204 1.206 -2.198
H 2.827 -1.869 0.484
H 1.158 -2.251 -0.019
H 1.843 -0.650 -0.371
H -0.136 -0.155 2.624
H -2.183 -0.878 -0.717
H -0.590 2.927 -1.381
H -0.034 1.971 -0.048

Rotational constants (GHz): 4.899, 0.969, 0.954

### COC=C=CC=O, C5H6O2

13
COC=C=CC=O C5H6O2
C 0.432 0.785 -1.897
O -0.861 0.198 -1.918
C -1.165 -0.518 -0.811
C -0.389 -0.716 0.230
C 0.322 -0.879 1.325
C 0.207 0.083 2.440
O 0.846 -0.005 3.463
H 0.540 1.317 -2.835
H 0.524 1.477 -1.059
H 1.198 0.014 -1.810
H -2.152 -0.955 -0.861
H 1.012 -1.704 1.458
H -0.513 0.902 2.276

Rotational constants (GHz): 7.788, 1.150, 1.069

### COC=C=CCC(C)=O, C7H10O2

19
COC=C=CCC(C)=O C7H10O2
C -2.246 1.937 -0.695
O -1.338 2.774 -1.390
C -0.156 2.175 -1.703
C 0.183 0.938 -1.420
C 0.537 -0.293 -1.150
C 1.242 -0.698 0.110
C 0.466 -1.725 0.917
C 1.100 -2.160 2.213
O -0.596 -2.165 0.541
H -3.140 2.528 -0.530
H -2.483 1.050 -1.284
H -1.824 1.619 0.260
H 0.504 2.845 -2.233
H 0.303 -1.087 -1.850
H 2.219 -1.136 -0.119
H 1.436 0.170 0.741
H 0.483 -2.914 2.689
H 2.099 -2.556 2.029
H 1.211 -1.301 2.876

Rotational constants (GHz): 3.394, 0.709, 0.651